**Bond lengths and angles, calculated (isolated molecules, atoms numbered as in the SMILES, hydrogens last)**

C1CNCC[C@H]2CSC[C@H]2C1:

| bond | length (Å) |
| --- | --- |
| C1-C2 | 1.527 |
| C2-N3 | 1.466 |
| N3-C4 | 1.459 |
| C4-C5 | 1.521 |
| C5-C6 | 1.525 |
| C6-C7 | 1.533 |
| C7-S8 | 1.819 |
| S8-C9 | 1.821 |
| C9-C10 | 1.526 |
| C10-C11 | 1.538 |
| C11-C1 | 1.529 |
| C10-C6 | 1.538 |

| angle | value (degrees) |
| --- | --- |
| C2-C1-C11 | 117.0 |
| C1-C2-N3 | 112.9 |
| C2-N3-C4 | 115.3 |
| N3-C4-C5 | 113.2 |
| C4-C5-C6 | 116.7 |
| C5-C6-C7 | 109.3 |
| C5-C6-C10 | 116.5 |
| C7-C6-C10 | 106.5 |
| C6-C7-S8 | 107.6 |
| C7-S8-C9 | 93.3 |
| S8-C9-C10 | 106.8 |
| C9-C10-C11 | 113.0 |
| C9-C10-C6 | 104.5 |
| C11-C10-C6 | 113.2 |

C1CNCC[C@H]2CSCC[C@H]2C1:

| bond | length (Å) |
| --- | --- |
| C1-C2 | 1.527 |
| C2-N3 | 1.465 |
| N3-C4 | 1.461 |
| C4-C5 | 1.522 |
| C5-C6 | 1.530 |
| C6-C7 | 1.530 |
| C7-S8 | 1.803 |
| S8-C9 | 1.805 |
| C9-C10 | 1.519 |
| C10-C11 | 1.533 |
| C11-C12 | 1.544 |
| C12-C1 | 1.529 |
| C11-C6 | 1.541 |

| angle | value (degrees) |
| --- | --- |
| C2-C1-C12 | 116.6 |
| C1-C2-N3 | 112.8 |
| C2-N3-C4 | 115.7 |
| N3-C4-C5 | 114.3 |
| C4-C5-C6 | 118.0 |
| C5-C6-C7 | 107.0 |
| C5-C6-C11 | 113.7 |
| C7-C6-C11 | 112.4 |
| C6-C7-S8 | 114.5 |
| C7-S8-C9 | 96.9 |
| S8-C9-C10 | 111.3 |
| C9-C10-C11 | 114.2 |
| C10-C11-C12 | 111.9 |
| C10-C11-C6 | 111.6 |

C1CNCC[C@H]2NC[C@@H]3OCC[C@@]23C1:

| bond | length (Å) |
| --- | --- |
| C1-C2 | 1.532 |
| C2-N3 | 1.472 |
| N3-C4 | 1.463 |
| C4-C5 | 1.529 |
| C5-C6 | 1.512 |
| C6-N7 | 1.498 |
| N7-C8 | 1.482 |
| C8-C9 | 1.508 |
| C9-O10 | 1.405 |
| O10-C11 | 1.450 |
| C11-C12 | 1.560 |
| C12-C13 | 1.532 |
| C13-C14 | 1.535 |
| C14-C1 | 1.535 |
| C13-C6 | 1.554 |
| C13-C9 | 1.525 |

| angle | value (degrees) |
| --- | --- |
| C2-C1-C14 | 118.2 |
| C1-C2-N3 | 114.8 |
| C2-N3-C4 | 117.1 |
| N3-C4-C5 | 113.5 |
| C4-C5-C6 | 109.9 |
| C5-C6-N7 | 114.2 |
| C5-C6-C13 | 116.8 |
| N7-C6-C13 | 106.1 |
| C6-N7-C8 | 107.3 |
| N7-C8-C9 | 99.1 |
| C8-C9-O10 | 127.1 |
| C8-C9-C13 | 104.4 |
| O10-C9-C13 | 105.5 |
| C9-O10-C11 | 102.4 |